# Electron affinities of radicals, computed (gas phase, 298.15 K, machine-learned potential, ±0.5 kcal/mol)

radical: anion | electron affinity (kcal/mol)
- C1CC[N]C2CC2CC1: C1CC[N-]C2CC2CC1 | 19.7
- CC(=O)OOC(=O)[CH]F: CC(=O)OOC(=O)[CH-]F | 56.2
- O=CCNS(=O)(=O)[CH]CO: O=CCNS(=O)(=O)[CH-]CO | 58.1
- O=C[CH]NS(=O)(=O)CCO: O=C[CH-]NS(=O)(=O)CCO | 63.2
- O=CC[N]S(=O)(=O)CCO: O=CC[N-]S(=O)(=O)CCO | 85.0